Conformers, calculated (gas phase, atoms numbered as in the SMILES, hydrogens last, ±0.1 kcal/mol)

Fc1ccc(/C=C\[C@H]2C[C@H]2C2CCC2)cc1

conformer: shape | ΔE (kcal/mol)
- 1: C4-C5-C6-C7 -148°; C6-C7-C8-C9 173°; C9-C10-C11-C12 -96° | 0.00
- 2: C4-C5-C6-C7 -144°; C6-C7-C8-C9 167°; C9-C10-C11-C12 -96° | 0.06
- 3: C4-C5-C6-C7 -26°; C6-C7-C8-C9 -139°; C9-C10-C11-C12 176° | 0.87
- 4: C4-C5-C6-C7 -15°; C6-C7-C8-C9 -148°; C9-C10-C11-C12 -89° | 0.90
- 5: C4-C5-C6-C7 -146°; C6-C7-C8-C9 171°; C9-C10-C11-C12 -86° | 1.20

CCN(C)C(=O)CCC(C)=O

- 1: C1-C2-N3-C4 81°; C2-N3-C5-O6 170°; N3-C5-C7-C8 167°; C5-C7-C8-C9 -64°; C7-C8-C9-C10 150° | 0.00
- 2: C1-C2-N3-C4 -77°; C2-N3-C5-O6 -169°; N3-C5-C7-C8 -174°; C5-C7-C8-C9 65°; C7-C8-C9-C10 -145° | 0.00
- 3: C1-C2-N3-C4 87°; C2-N3-C5-O6 -4°; N3-C5-C7-C8 -180°; C5-C7-C8-C9 66°; C7-C8-C9-C10 -144° | 0.23
- 4: C1-C2-N3-C4 -89°; C2-N3-C5-O6 2°; N3-C5-C7-C8 -177°; C5-C7-C8-C9 180°; C7-C8-C9-C10 177° | 1.73
- 5: C1-C2-N3-C4 -77°; C2-N3-C5-O6 -171°; N3-C5-C7-C8 -179°; C5-C7-C8-C9 180°; C7-C8-C9-C10 179° | 1.76

C#CC/C(=C/C=C)C(=O)C=O

- 1: C2-C3-C4-C5 -130°; C4-C5-C6-C7 180°; C3-C4-C8-O9 -152°; C4-C8-C10-O11 29° | 0.00
- 2: C2-C3-C4-C5 13°; C4-C5-C6-C7 180°; C3-C4-C8-O9 152°; C4-C8-C10-O11 -19° | 0.69
- 3: C2-C3-C4-C5 120°; C4-C5-C6-C7 -178°; C3-C4-C8-O9 -36°; C4-C8-C10-O11 -13° | 1.95
- 4: C2-C3-C4-C5 1°; C4-C5-C6-C7 -45°; C3-C4-C8-O9 -35°; C4-C8-C10-O11 -33° | 2.16

CN(/C=C\S)C[Si](C)(C)C

- 1: C1-N2-C3-C4 88°; C3-C4-S5-H16 8°; C1-N2-C6-Si7 -170°; N2-C6-Si7-C8 43° | 0.00
- 2: C1-N2-C3-C4 154°; C3-C4-S5-H16 -13°; C1-N2-C6-Si7 -71°; N2-C6-Si7-C8 -161° | 1.13
- 3: C1-N2-C3-C4 -166°; C3-C4-S5-H16 -117°; C1-N2-C6-Si7 -99°; N2-C6-Si7-C8 66° | 1.99
- 4: C1-N2-C3-C4 -171°; C3-C4-S5-H16 39°; C1-N2-C6-Si7 -77°; N2-C6-Si7-C8 -64° | 3.12

C#C[C@](O)(CC)OC

- 1: C2-C3-O4-H10 -174°; C2-C3-C5-C6 -61°; C2-C3-O7-C8 -56° | 0.00
- 2: C2-C3-O4-H10 30°; C2-C3-C5-C6 58°; C2-C3-O7-C8 -62° | 0.30
- 3: C2-C3-O4-H10 50°; C2-C3-C5-C6 -64°; C2-C3-O7-C8 178° | 0.72
- 4: C2-C3-O4-H10 65°; C2-C3-C5-C6 -177°; C2-C3-O7-C8 60° | 1.46
- 5: C2-C3-O4-H10 65°; C2-C3-C5-C6 -64°; C2-C3-O7-C8 21° | 3.57

CP(C)OCc1nncn1/C=C(/F)c1cncnn1

- 1: C1-P2-O4-C5 -100°; P2-O4-C5-C6 -132°; O4-C5-C6-N7 -129°; C9-N10-C11-C12 -120°; C11-C12-C14-C15 -161° | 0.00
- 2: C1-P2-O4-C5 160°; P2-O4-C5-C6 -175°; O4-C5-C6-N7 -120°; C9-N10-C11-C12 -50°; C11-C12-C14-C15 -166° | 1.04
- 3: C1-P2-O4-C5 -112°; P2-O4-C5-C6 -178°; O4-C5-C6-N7 -120°; C9-N10-C11-C12 -47°; C11-C12-C14-C15 -154° | 1.16
- 4: C1-P2-O4-C5 156°; P2-O4-C5-C6 -137°; O4-C5-C6-N7 -123°; C9-N10-C11-C12 47°; C11-C12-C14-C15 153° | 1.25